Bonds broken and formed, computed (gas phase, 298.15 K, bond dissociation enthalpies in kJ/mol, from a machine-learned potential, ±2 kJ/mol)

CC(CCCN)c1ccccc1 + ClCl (chlorine) -> CC(CCl)c1ccccc1 + NCCCl; broken C-C in CC(CCCN)c1ccccc1 375.3, Cl-Cl in ClCl (chlorine) 242.0; formed C-Cl in CC(CCl)c1ccccc1 356.7, C-Cl in NCCCl 359.6; ΔH 617.3 - 716.3 = -99.0 kJ/mol